**Conformers (calculated, isolated molecules, atoms numbered as in the SMILES, hydrogens last, machine-learned potential, ±0.4 kJ/mol)**

**F[C@@H]1O[C@@H]1CCl**

{"conformer": "1", "shape": "O3-C4-C5-Cl6 -166°", "energy_above_the_lowest_kj_per_mol": 0.00}
{"conformer": "2", "shape": "O3-C4-C5-Cl6 81°", "energy_above_the_lowest_kj_per_mol": 2.45}

**F[C@@H]1O[C@H]1CCl**

{"conformer": "1", "shape": "O3-C4-C5-Cl6 164°", "energy_above_the_lowest_kj_per_mol": 0.00}
{"conformer": "2", "shape": "O3-C4-C5-Cl6 -79°", "energy_above_the_lowest_kj_per_mol": 1.85}

**C[Si](C)(C)c1cn[nH]c1CN**

{"conformer": "1", "shape": "C1-Si2-C5-C6 -116°; N8-C9-C10-N11 28°; C9-C10-N11-H25 73°", "energy_above_the_lowest_kj_per_mol": 0.00}
{"conformer": "2", "shape": "C1-Si2-C5-C6 11°; N8-C9-C10-N11 -88°; C9-C10-N11-H25 -56°", "energy_above_the_lowest_kj_per_mol": 7.21}

**C1CC[C@@H]2[C@@H](C1)C[C@@H]1CCCS[C@H]1[C@H]2COC1CC1**

{"conformer": "1", "shape": "C13-C14-C15-O16 63°; C14-C15-O16-C17 -172°; C15-O16-C17-C18 148°", "energy_above_the_lowest_kj_per_mol": 0.00}
{"conformer": "2", "shape": "C13-C14-C15-O16 76°; C14-C15-O16-C17 -177°; C15-O16-C17-C18 148°", "energy_above_the_lowest_kj_per_mol": 9.59}
{"conformer": "3", "shape": "C13-C14-C15-O16 63°; C14-C15-O16-C17 176°; C15-O16-C17-C18 149°", "energy_above_the_lowest_kj_per_mol": 13.52}
{"conformer": "4", "shape": "C13-C14-C15-O16 -158°; C14-C15-O16-C17 -179°; C15-O16-C17-C18 153°", "energy_above_the_lowest_kj_per_mol": 13.53}
{"conformer": "5", "shape": "C13-C14-C15-O16 -163°; C14-C15-O16-C17 79°; C15-O16-C17-C18 -96°", "energy_above_the_lowest_kj_per_mol": 20.06}

**C1CC[C@@H]2[C@@H](C1)C[C@H]1CCCS[C@H]1[C@@H]2COC1CC1**

{"conformer": "1", "shape": "C13-C14-C15-O16 51°; C14-C15-O16-C17 -178°; C15-O16-C17-C18 151°; C14 on C4 equatorial; C7 on C5 equatorial; C3 on C4 equatorial; C6 on C5 equatorial; C9 on C8 equatorial; S12 on C13 axial; C15 on C14 axial; C7 on C8 axial; C14 on C13 equatorial", "energy_above_the_lowest_kj_per_mol": 0.00}
{"conformer": "2", "shape": "C13-C14-C15-O16 -69°; C14-C15-O16-C17 -179°; C15-O16-C17-C18 151°; C14 on C4 equatorial; C7 on C5 equatorial; C3 on C4 equatorial; C6 on C5 equatorial; C9 on C8 equatorial; S12 on C13 axial; C15 on C14 axial; C7 on C8 axial; C14 on C13 equatorial", "energy_above_the_lowest_kj_per_mol": 1.86}
{"conformer": "3", "shape": "C13-C14-C15-O16 147°; C14-C15-O16-C17 174°; C15-O16-C17-C18 151°; C14 on C4 equatorial; C7 on C5 equatorial; C3 on C4 equatorial; C6 on C5 equatorial; C9 on C8 equatorial; S12 on C13 axial; C15 on C14 axial; C7 on C8 axial; C14 on C13 equatorial", "energy_above_the_lowest_kj_per_mol": 4.97}
{"conformer": "4", "shape": "C13-C14-C15-O16 152°; C14-C15-O16-C17 -78°; C15-O16-C17-C18 -79°; C14 on C4 equatorial; C7 on C5 equatorial; C3 on C4 equatorial; C6 on C5 equatorial; C9 on C8 equatorial; S12 on C13 axial; C15 on C14 axial; C7 on C8 axial; C14 on C13 equatorial", "energy_above_the_lowest_kj_per_mol": 8.12}
{"conformer": "5", "shape": "C13-C14-C15-O16 154°; C14-C15-O16-C17 -124°; C15-O16-C17-C18 146°; C14 on C4 equatorial; C7 on C5 equatorial; C3 on C4 equatorial; C6 on C5 equatorial; C9 on C8 equatorial; S12 on C13 axial; C15 on C14 axial; C7 on C8 axial; C14 on C13 equatorial", "energy_above_the_lowest_kj_per_mol": 13.45}

**c1cnc(CS[C@@H]2C[C@@H]3CCS[C@H]3CCS2)cn1**

{"conformer": "1", "shape": "N3-C4-C5-S6 -89°; C4-C5-S6-C7 72°; C5-S6-C7-C8 -164°", "energy_above_the_lowest_kj_per_mol": 0.00}
{"conformer": "2", "shape": "N3-C4-C5-S6 -90°; C4-C5-S6-C7 72°; C5-S6-C7-C8 -168°", "energy_above_the_lowest_kj_per_mol": 0.21}
{"conformer": "3", "shape": "N3-C4-C5-S6 81°; C4-C5-S6-C7 66°; C5-S6-C7-C8 -173°", "energy_above_the_lowest_kj_per_mol": 1.49}
{"conformer": "4", "shape": "N3-C4-C5-S6 120°; C4-C5-S6-C7 -76°; C5-S6-C7-C8 77°", "energy_above_the_lowest_kj_per_mol": 3.83}
{"conformer": "5", "shape": "N3-C4-C5-S6 104°; C4-C5-S6-C7 -58°; C5-S6-C7-C8 -60°", "energy_above_the_lowest_kj_per_mol": 9.47}